Bonds broken and formed (computed, gas phase, 298.15 K, bond dissociation enthalpies in kcal/mol, ±0.4 kcal/mol)

N#CCPCN + C → CCC#N + NCP
Broken: C-P in N#CCPCN 67.3, C-H in C 104.7
Formed: C-C in CCC#N 83.7, P-H in NCP 81.8
ΔH = 172.0 - 165.5 = 6.5 kcal/mol